Calculated conformers (gas phase, atoms numbered as in the SMILES, hydrogens last, from a machine-learned potential, ±0.1 kcal/mol)

**NC[C@]1(C(=O)Nc2nccc3ocnc23)CC[C@H](C=O)CS1**

conformer,shape,energy above the lowest (kcal/mol)
1,H23-N1-C2-C3 -69°; N1-C2-C3-C4 -68°; C2-C3-C4-O5 -129°; C3-C4-N6-C7 175°; C4-N6-C7-N8 -24°; C2 on C3 axial; C4 on C3 equatorial; C19 on C18 equatorial; hydrogen bond N6-H···N1 1.90 Å,0.00
2,H23-N1-C2-C3 65°; N1-C2-C3-C4 -59°; C2-C3-C4-O5 -24°; C3-C4-N6-C7 178°; C4-N6-C7-N8 -24°; C2 on C3 axial; C4 on C3 equatorial; C19 on C18 equatorial,0.63
3,H23-N1-C2-C3 167°; N1-C2-C3-C4 -62°; C2-C3-C4-O5 -132°; C3-C4-N6-C7 176°; C4-N6-C7-N8 135°; hydrogen bond N6-H···N1 1.91 Å,1.44
4,H23-N1-C2-C3 -54°; N1-C2-C3-C4 -59°; C2-C3-C4-O5 -27°; C3-C4-N6-C7 175°; C4-N6-C7-N8 23°; C2 on C3 axial; C4 on C3 equatorial; C19 on C18 equatorial,1.69
5,H23-N1-C2-C3 -158°; N1-C2-C3-C4 62°; C2-C3-C4-O5 -121°; C3-C4-N6-C7 173°; C4-N6-C7-N8 -134°; C2 on C3 axial; C4 on C3 equatorial; C19 on C18 equatorial,2.74

**NC[C@]1(C(=O)Nc2nccc3ocnc23)CC[C@@H](C=O)CS1**

conformer,shape,energy above the lowest (kcal/mol)
1,H23-N1-C2-C3 -56°; N1-C2-C3-C4 -53°; C2-C3-C4-O5 -77°; C3-C4-N6-C7 -172°; C4-N6-C7-N8 -131°; C2 on C3 equatorial; C4 on C3 axial; C19 on C18 equatorial,0.00
2,H23-N1-C2-C3 -65°; N1-C2-C3-C4 175°; C2-C3-C4-O5 -91°; C3-C4-N6-C7 -176°; C4-N6-C7-N8 24°; C2 on C3 equatorial; C4 on C3 axial; C19 on C18 equatorial,2.56
3,H23-N1-C2-C3 61°; N1-C2-C3-C4 -66°; C2-C3-C4-O5 -66°; C3-C4-N6-C7 170°; C4-N6-C7-N8 28°,4.84
4,H23-N1-C2-C3 63°; N1-C2-C3-C4 -62°; C2-C3-C4-O5 -25°; C3-C4-N6-C7 178°; C4-N6-C7-N8 133°,4.91
5,H23-N1-C2-C3 -76°; N1-C2-C3-C4 -65°; C2-C3-C4-O5 -127°; C3-C4-N6-C7 174°; C4-N6-C7-N8 -29°; hydrogen bond N6-H···N1 1.90 Å,5.44

**NC[C@]1(C(=O)O)C[C@H](NC(=O)Nc2cccnn2)[C@H]1Cl**

conformer,shape,energy above the lowest (kcal/mol)
1,H21-N1-C2-C3 -62°; N1-C2-C3-C4 -74°; C2-C3-C4-O5 -156°; C3-C4-O6-H25 178°; C7-C8-N9-C10 -54°; hydrogen bond N9-H···N18 1.90 Å,0.00
2,H21-N1-C2-C3 59°; N1-C2-C3-C4 -67°; C2-C3-C4-O5 9°; C3-C4-O6-H25 -177°; C7-C8-N9-C10 -55°,2.29
3,H21-N1-C2-C3 71°; N1-C2-C3-C4 57°; C2-C3-C4-O5 -127°; C3-C4-O6-H25 178°; C7-C8-N9-C10 -172°; hydrogen bond N9-H···N18 1.91 Å,4.06
4,H21-N1-C2-C3 100°; N1-C2-C3-C4 -179°; C2-C3-C4-O5 -150°; C3-C4-O6-H25 177°; C7-C8-N9-C10 164°,4.12
5,H21-N1-C2-C3 -65°; N1-C2-C3-C4 60°; C2-C3-C4-O5 -148°; C3-C4-O6-H25 176°; C7-C8-N9-C10 161°,4.20